Reaction energies (computed, gas phase, 298.15 K, ±0.03 eV)

{"reaction": "CN(C)c1ncccc1C(O)C1CCCCC1CO + ClCl -> CN(C)c1ncccc1C(O)(Cl)C1CCCCC1CO + Cl", "heat_of_reaction_ev": -1.401, "gibbs_energy_of_reaction_ev": -1.349}
{"reaction": "CN(C)c1ncccc1C(O)C1CCCCC1CO + ClCl -> CN(C)c1ncc(Cl)cc1C(O)C1CCCCC1CO + Cl", "heat_of_reaction_ev": -1.161, "gibbs_energy_of_reaction_ev": -1.123}
{"reaction": "CN(C)c1ncn[nH]1 + O[N+](=O)[O-] -> CN(C)c1nc([N+](=O)[O-])n[nH]1 + O", "heat_of_reaction_ev": -1.023, "gibbs_energy_of_reaction_ev": -0.973}
{"reaction": "CN(C)c1ncn[nH]1 + ClCl -> CN(CCl)c1ncn[nH]1 + Cl", "heat_of_reaction_ev": -1.377, "gibbs_energy_of_reaction_ev": -1.345}
{"reaction": "CN(C)c1ncncn1 + O[N+](=O)[O-] -> CN(C)c1ncnc([N+](=O)[O-])n1 + O", "heat_of_reaction_ev": -1.117, "gibbs_energy_of_reaction_ev": -1.068}
{"reaction": "CN(C)c1ncncn1 + ClCl -> CN(CCl)c1ncncn1 + Cl", "heat_of_reaction_ev": -1.328, "gibbs_energy_of_reaction_ev": -1.267}
{"reaction": "CN(C)c1ncns1 + ClCl -> CN(CCl)c1ncns1 + Cl", "heat_of_reaction_ev": -1.332, "gibbs_energy_of_reaction_ev": -1.296}
{"reaction": "CN(C)c1ncns1 + O[N+](=O)[O-] -> CN(C)c1nc([N+](=O)[O-])ns1 + O", "heat_of_reaction_ev": -1.009, "gibbs_energy_of_reaction_ev": -0.963}
{"reaction": "CN(C)c1ncsn1 + ClCl -> CN(C)c1nsc(Cl)n1 + Cl", "heat_of_reaction_ev": -1.173, "gibbs_energy_of_reaction_ev": -1.157}
{"reaction": "CN(C)c1ncsn1 + ClCl -> CN(CCl)c1ncsn1 + Cl", "heat_of_reaction_ev": -1.403, "gibbs_energy_of_reaction_ev": -1.370}
{"reaction": "CN(C)c1nnc(N)s1 + ClCl -> CN(CCl)c1nnc(N)s1 + Cl", "heat_of_reaction_ev": -1.370, "gibbs_energy_of_reaction_ev": -1.338}